Effects of one substituent, calculated (gas phase, 298.15 K, ±0.5 kcal/mol)

Bond dissociation enthalpy:

substituent	molecule	product	bond dissociation enthalpy (kcal/mol)
cyclopropyl	N#Cc1ccc(C2CC2)s1	N#Cc1c[c]c(C2CC2)s1 + [H]	115.9
hydroxymethyl	N#Cc1ccc(CO)s1	N#Cc1c[c]c(CO)s1 + [H]	116.2
dimethylamino	CN(C)c1ccc(C#N)s1	CN(C)c1[c]cc(C#N)s1 + [H]	116.3
H	2-cyanothiophene, N#Cc1cccs1	N#Cc1c[c]cs1 + [H]	116.3
methylthio	CSc1ccc(C#N)s1	CSc1[c]cc(C#N)s1 + [H]	116.8
hydroxy	N#Cc1ccc(O)s1	N#Cc1c[c]c(O)s1 + [H]	117.2
ethynyl	C#Cc1ccc(C#N)s1	C#Cc1[c]cc(C#N)s1 + [H]	117.4
bromo	N#Cc1ccc(Br)s1	N#Cc1c[c]c(Br)s1 + [H]	117.6

Deprotonation enthalpy:

substituent,molecule,product,deprotonation enthalpy (kcal/mol)
mercapto,Nc1cccc(S(=O)(=O)NCS)c1,Nc1cccc(S(=O)(=O)[N-]CS)c1,337.6
acetamido,CC(=O)NCNS(=O)(=O)c1cccc(N)c1,CC(=O)NC[N-]S(=O)(=O)c1cccc(N)c1,338.5
hydroxymethyl,Nc1cccc(S(=O)(=O)NCCO)c1,Nc1cccc(S(=O)(=O)[N-]CCO)c1,338.6
methylthio,CSCNS(=O)(=O)c1cccc(N)c1,CSC[N-]S(=O)(=O)c1cccc(N)c1,339.5
dimethylamino,CN(C)CNS(=O)(=O)c1cccc(N)c1,CN(C)C[N-]S(=O)(=O)c1cccc(N)c1,342.4
vinyl,C=CCNS(=O)(=O)c1cccc(N)c1,C=CC[N-]S(=O)(=O)c1cccc(N)c1,343.2
methyl,CCNS(=O)(=O)c1cccc(N)c1,CC[N-]S(=O)(=O)c1cccc(N)c1,345.3
H,CNS(=O)(=O)c1cccc(N)c1,C[N-]S(=O)(=O)c1cccc(N)c1,346.1